# Computed isomers (gas phase, 298.15 K, from a machine-learned potential, ±0.2 kcal/mol)

## C11H21NO3S2

isomer: relative enthalpy (kcal/mol)
CS[C@@H]1CC[C@@](CN)(S(C)(=O)=O)[C@H]2OCC[C@@H]12: 0.0
CS[C@@H]1CC[C@@](CN)(S(C)(=O)=O)[C@@H]2OCC[C@H]21: 1.6
CS[C@@H]1CC[C@@](CN)(S(C)(=O)=O)[C@@H]2OCC[C@@H]21: 2.4
CS[C@@H]1CC[C@](CN)(S(C)(=O)=O)[C@@H]2OCC[C@@H]21: 2.7

## C8H16O2

CCO[C@@H]1CCCC[C@H]1O: 0.0
CCO[C@@H]1CCCC[C@@H]1O: 0.7

## C9H15NO

C=C/C=C/N[C@@H](C=C)COC: 0.0
C=C/C=C\N[C@@H](C=C)COC: 1.5